# Bonds broken and formed, computed (isolated molecules, 298.15 K, bond dissociation enthalpies in kcal/mol, ±0.6 kcal/mol)

NC(=O)C1CCC(=O)C(C=O)C1 + ammonia (N) -> urea (NC(N)=O) + O=CC1CCCCC1=O; broken C-C in NC(=O)C1CCC(=O)C(C=O)C1 86.8, N-H in ammonia (N) 107.2; formed C-N in urea (NC(N)=O) 96.9, C-H in O=CC1CCCCC1=O 99.4; ΔH 194.0 - 196.3 = -2.3 kcal/mol

NC(=O)C1CCC(=O)C([N+](=O)[O-])C1 + methane (C) -> methylamine (CN) + O=CC1CCC(=O)C([N+](=O)[O-])C1; broken N-C in NC(=O)C1CCC(=O)C([N+](=O)[O-])C1 100.1, C-H in methane (C) 104.7; formed N-C in methylamine (CN) 84.2, C-H in O=CC1CCC(=O)C([N+](=O)[O-])C1 90.2; ΔH 204.8 - 174.4 = 30.4 kcal/mol